Calculated interaction energies (isolated molecules, molecules kept rigid in the shapes that they have in contact, zero with the same shapes far apart, from a machine-learned potential, ±0.4 kJ/mol):

**CSCP(C)C and uracil (O=c1cc[nH]c(=O)[nH]1), P···H**

distance (Å): energy (kJ/mol)
2.02: -25
2.22: -40
2.42: -43
2.62: -41
2.82: -37
3.12: -29
3.42: -22
3.92: -14
4.42: -9
5.42: -4
6.42: -2
8.42: -1

**COC/C=N/O and toluene (Cc1ccccc1), H···C**

2.00: -10
2.20: -19
2.40: -21
2.60: -20
2.80: -17
3.10: -14
3.40: -10
3.90: -6
4.40: -4
5.40: -2
6.40: -1
8.40: 0

**C#CCC#[N+][O-] and pyrrole (c1cc[nH]c1), N···N**

2.52: -16
2.72: -32
2.92: -36
3.12: -34
3.32: -30
3.62: -23
3.92: -18
4.42: -12
4.92: -8
5.92: -4
6.92: -2
8.92: -1

**COCS and dimethyl ether (COC), S···O**

2.99: -8
3.19: -17
3.39: -19
3.59: -18
3.79: -16
4.09: -12
4.39: -9
4.89: -5
5.39: -3
6.39: -1
7.39: 0
9.39: 0

**N=C(O)CCCl and methyl formate (COC=O), H···O**

1.36: -9
1.56: -39
1.76: -45
1.96: -42
2.16: -36
2.46: -27
2.76: -19
3.26: -11
3.76: -7
4.76: -3
5.76: -1
7.76: 0

**thiophene (c1ccsc1) and acrolein (C=CC=O), S···C**

3.32: -7
3.52: -12
3.72: -14
3.92: -13
4.12: -11
4.42: -9
4.72: -7
5.22: -4
5.72: -3
6.72: -1
7.72: -1
9.72: 0